# Bond dissociation enthalpies (computed, isolated molecules, 298.15 K, ±0.5 kcal/mol)

## CC(C)(C)C1CCC(CCl)CC1

| bond | radicals formed | bond dissociation enthalpy (kcal/mol) |
| --- | --- | --- |
| C-H | [CH2]C(C)(C)C1CCC(CCl)CC1 + [H] | 101.6 |
| C-H | CC(C)(C)C1C[CH]C(CCl)CC1 + [H] | 99.3 |
| C-H | CC(C)(C)C1[CH]CC(CCl)CC1 + [H] | 98.4 |
| C-H | CC(C)(C)C1CCC([CH]Cl)CC1 + [H] | 97.7 |
| C-H | CC(C)(C)[C]1CCC(CCl)CC1 + [H] | 97.4 |
| C-H | CC(C)(C)C1CC[C](CCl)CC1 + [H] | 95.5 |
| C-C | CC(C)(C)C1CC[CH]CC1 + [CH2]Cl | 88.7 |
| C-C | [CH3] + C[C](C)C1CCC(CCl)CC1 | 85.5 |
| C-Cl | [CH2]C1CCC(C(C)(C)C)CC1 + [Cl] | 85.5 |
| C-C | C[C](C)C + ClCC1CC[CH]CC1 | 83.3 |

## CC(C)(C)C1CCC(O)CC1

| bond | radicals formed | bond dissociation enthalpy (kcal/mol) |
| --- | --- | --- |
| O-H | CC(C)(C)C1CCC([O])CC1 + [H] | 105.6 |
| C-H | [CH2]C(C)(C)C1CCC(O)CC1 + [H] | 101.8 |
| C-H | CC(C)(C)C1C[CH]C(O)CC1 + [H] | 99.6 |
| C-H | CC(C)(C)C1[CH]CC(O)CC1 + [H] | 98.3 |
| C-H | CC(C)(C)[C]1CCC(O)CC1 + [H] | 97.5 |
| C-O | CC(C)(C)C1CC[CH]CC1 + [OH] | 96.1 |
| C-H | CC(C)(C)C1CC[C](O)CC1 + [H] | 94.2 |
| C-C | [CH3] + C[C](C)C1CCC(O)CC1 | 85.6 |
| C-C | C[C](C)C + OC1CC[CH]CC1 | 83.3 |